Geometry and vibrations of C#Cc1ccncc1C(=O)N(c1ccccc1)[Si](C)(C)C, C17H18N2OSi (calculated, isolated molecules, Å, at the energy minimum)

39
C#Cc1ccncc1C(=O)N(c1ccccc1)[Si](C)(C)C C17H18N2OSi
N -2.13 0.37 3.41
C -1.85 3.26 -1.19
C -1.27 -0.90 -0.94
H 1.98 2.49 -1.64
C -0.89 1.12 1.49
H 4.67 0.35 -0.30
H 1.33 1.35 -2.83
C -1.03 0.38 2.66
H 3.33 -1.45 -2.43
H 2.55 -2.31 -1.11
C 2.44 -1.47 -1.80
H 3.07 1.61 -2.72
C -1.91 -3.17 -0.45
H -2.59 -4.00 -0.58
C -3.15 1.12 2.99
C -2.15 -1.96 -1.10
N 0.77 0.05 0.03
C 2.16 1.54 -2.14
C -1.91 2.65 -0.15
C 3.73 0.38 0.26
C 0.10 -2.25 0.51
H 3.77 -0.42 1.00
C -0.78 -3.32 0.35
H -3.99 2.47 1.55
H -0.21 -0.23 3.00
H -3.03 -1.85 -1.72
H 0.97 -2.35 1.14
C -3.13 1.89 1.84
C -1.97 1.90 1.06
H -4.04 1.10 3.62
H -1.45 0.05 -1.44
C -0.14 -1.04 -0.13
H -0.59 -4.25 0.85
H 1.58 -1.66 -2.43
O 1.14 2.13 0.82
H -1.78 3.81 -2.10
H 3.66 1.33 0.78
C 0.41 1.15 0.75
Si 2.30 0.15 -0.90

Frequencies (harmonic, cm-1): 20, 27, 36, 46, 55, 82, 97, 115, 122, 137, 140, 151, 177, 182, 192, 204, 219, 236, 248, 261, 313, 328, 357, 381, 419, 453, 479, 523, 533, 546, 592, 626, 637, 646, 661, 678, 686, 700, 703, 706, 713, 746, 762, 768, 780, 787, 802, 845, 854, 857, 867, 874, 887, 936, 949, 979, 990, 996, 1007, 1021, 1049, 1064, 1096, 1148, 1173, 1189, 1192, 1241, 1243, 1285, 1287, 1292, 1298, 1311, 1314, 1350, 1381, 1438, 1452, 1458, 1462, 1463, 1470, 1480, 1485, 1519, 1532, 1592, 1628, 1632, 1646, 1706, 2169, 3028, 3028, 3030, 3104, 3106, 3109, 3120, 3136, 3139, 3168, 3179, 3181, 3181, 3192, 3200, 3211, 3212, 3459
Zero-point energy: 191.5 kcal/mol
Entropy at 298.15 K (vibrations below 60 cm^-1 counted as 60): 644.1 J/(mol K)
Rotational constants (GHz): 0.381, 0.270, 0.213